**Acidities (calculated, isolated molecules, 298.15 K, machine-learned potential, ±0.6 kcal/mol)**

**CC(C)c1cccc(OCC(N)=O)c1**

ion formed,atom,deprotonation enthalpy (kcal/mol)
CC(C)c1cccc(OCC([NH-])=O)c1,N,355.5
CC(C)c1cccc(O[CH-]C(N)=O)c1,C,369.9

**CC(C)c1cccc(OCCO)c1**

ion formed,atom,deprotonation enthalpy (kcal/mol)
CC(C)c1cccc(OCC[O-])c1,O,367.3